# Conformers (computed, isolated molecules, atoms numbered as in the SMILES, hydrogens last, ±0.004 eV)

## O=C(c1cnno1)C1(CCO)Cc2nc[nH]c2C1

conformer: shape, ΔE (eV)
- 1: O1-C2-C3-C4 2°; O1-C2-C8-C9 120°; C2-C8-C9-C10 -53°; C8-C9-C10-O11 70°; C9-C10-O11-H24 -167°, 0.000
- 2: O1-C2-C3-C4 2°; O1-C2-C8-C9 119°; C2-C8-C9-C10 -53°; C8-C9-C10-O11 71°; C9-C10-O11-H24 -164°, 0.003
- 3: O1-C2-C3-C4 1°; O1-C2-C8-C9 1°; C2-C8-C9-C10 175°; C8-C9-C10-O11 72°; C9-C10-O11-H24 -82°, 0.057
- 4: O1-C2-C3-C4 -2°; O1-C2-C8-C9 -110°; C2-C8-C9-C10 179°; C8-C9-C10-O11 -177°; C9-C10-O11-H24 -68°, 0.072

## C1CS[C@@H]2C[C@H]3CC[C@@H]3C[C@@H]2CS1

- 1: S3 on C4 axial; C7 on C6 equatorial; C8 on C9 equatorial; C12 on C11 equatorial, 0.000
- 2: S3 on C4 axial; C7 on C6 equatorial; C8 on C9 equatorial; C12 on C11 equatorial, 0.024
- 3: S3 on C4 axial; C7 on C6 equatorial; C8 on C9 equatorial; C12 on C11 equatorial, 0.080
- 4: differs in other angles, 0.274

## CC(=O)/C(C)=C/P(C)C

- 1: C1-C2-C4-C5 178°; C4-C6-P7-C8 75°, 0.000
- 2: C1-C2-C4-C5 1°; C4-C6-P7-C8 175°, 0.082
- 3: C1-C2-C4-C5 6°; C4-C6-P7-C8 -137°, 0.088
- 4: C1-C2-C4-C5 11°; C4-C6-P7-C8 -161°, 0.091
- 5: C1-C2-C4-C5 -180°; C4-C6-P7-C8 53°, 0.213

## CC(=O)/C(C)=C\P(C)C

- 1: C1-C2-C4-C5 166°; C4-C6-P7-C8 104°, 0.000
- 2: C1-C2-C4-C5 157°; C4-C6-P7-C8 118°, 0.003
- 3: C1-C2-C4-C5 50°; C4-C6-P7-C8 18°, 0.155

## C(=C/n1nccn1)/[C@@H]1SCC[C@H]2CCCC[C@@H]21

- 1: C1-C2-N3-N4 -3°; C2-C1-C8-S9 -124°; C1 on C8 axial; C13 on C12 equatorial; C16 on C17 equatorial; C11 on C12 equatorial; C8 on C17 equatorial, 0.000
- 2: C1-C2-N3-N4 -178°; C2-C1-C8-S9 -90°; C1 on C8 axial; C13 on C12 equatorial; C16 on C17 equatorial; C11 on C12 equatorial; C8 on C17 equatorial, 0.015
- 3: C1-C2-N3-N4 1°; C2-C1-C8-S9 -84°; C1 on C8 axial; C13 on C12 equatorial; C16 on C17 equatorial; C11 on C12 equatorial; C8 on C17 equatorial, 0.016
- 4: C1-C2-N3-N4 -4°; C2-C1-C8-S9 -127°, 0.193
- 5: C1-C2-N3-N4 175°; C2-C1-C8-S9 -122°, 0.275

## C(=C/n1nccn1)/[C@@H]1SCC[C@H]2CCCC[C@H]21

- 1: C1-C2-N3-N4 173°; C2-C1-C8-S9 -147°; C1 on C8 axial; C13 on C12 equatorial; C16 on C17 axial; C11 on C12 axial; C8 on C17 equatorial, 0.000
- 2: C1-C2-N3-N4 -1°; C2-C1-C8-S9 -152°; C1 on C8 axial; C13 on C12 equatorial; C16 on C17 axial; C11 on C12 axial; C8 on C17 equatorial, 0.003
- 3: C1-C2-N3-N4 176°; C2-C1-C8-S9 -78°; C1 on C8 axial; C13 on C12 equatorial; C16 on C17 axial; C11 on C12 axial; C8 on C17 equatorial, 0.043
- 4: C1-C2-N3-N4 170°; C2-C1-C8-S9 -73°; C1 on C8 axial; C13 on C12 equatorial; C16 on C17 axial; C11 on C12 axial; C8 on C17 equatorial, 0.045
- 5: C1-C2-N3-N4 179°; C2-C1-C8-S9 -96°; C1 on C8 axial; C13 on C12 equatorial; C16 on C17 axial; C11 on C12 axial; C8 on C17 equatorial, 0.049